Conformers (computed, isolated molecules, atoms numbered as in the SMILES, hydrogens last, ±0.4 kJ/mol)

N#C[C@H]1CC[C@@H](CN)C[C@H]1CO

| conformer | shape | energy above the lowest (kJ/mol) |
| --- | --- | --- |
| 1 | C5-C6-C7-N8 -63°; C6-C7-N8-H21 172°; C9-C10-C11-O12 -176°; C10-C11-O12-H28 -170°; C2 on C3 axial; C7 on C6 equatorial; C11 on C10 equatorial | 0.00 |
| 2 | C5-C6-C7-N8 -175°; C6-C7-N8-H21 55°; C9-C10-C11-O12 -177°; C10-C11-O12-H28 -172°; C2 on C3 axial; C7 on C6 equatorial; C11 on C10 equatorial | 1.05 |
| 3 | C5-C6-C7-N8 64°; C6-C7-N8-H21 -73°; C9-C10-C11-O12 -177°; C10-C11-O12-H28 -170°; C2 on C3 axial; C7 on C6 equatorial; C11 on C10 equatorial | 2.48 |
| 4 | C5-C6-C7-N8 -63°; C6-C7-N8-H21 -71°; C9-C10-C11-O12 -177°; C10-C11-O12-H28 73°; C2 on C3 axial; C7 on C6 equatorial; C11 on C10 equatorial | 4.17 |
| 5 | C5-C6-C7-N8 -62°; C6-C7-N8-H21 63°; C9-C10-C11-O12 -177°; C10-C11-O12-H28 74°; C2 on C3 axial; C7 on C6 equatorial; C11 on C10 equatorial | 5.27 |

N#C[C@H]1CC[C@@H](CN)C[C@@H]1CO

| conformer | shape | energy above the lowest (kJ/mol) |
| --- | --- | --- |
| 1 | C5-C6-C7-N8 -174°; C6-C7-N8-H21 72°; C9-C10-C11-O12 178°; C10-C11-O12-H28 -66°; C2 on C3 axial; C7 on C6 equatorial; C11 on C10 axial | 0.00 |
| 2 | C5-C6-C7-N8 -63°; C6-C7-N8-H21 -168°; C9-C10-C11-O12 178°; C10-C11-O12-H28 -179°; C2 on C3 axial; C7 on C6 equatorial; C11 on C10 axial | 0.21 |
| 3 | C5-C6-C7-N8 62°; C6-C7-N8-H21 -60°; C9-C10-C11-O12 178°; C10-C11-O12-H28 -67°; C2 on C3 axial; C7 on C6 equatorial; C11 on C10 axial | 3.48 |
| 4 | C5-C6-C7-N8 -175°; C6-C7-N8-H21 -174°; C9-C10-C11-O12 61°; C10-C11-O12-H28 -179°; C2 on C3 axial; C7 on C6 equatorial; C11 on C10 axial | 7.31 |
| 5 | C5-C6-C7-N8 62°; C6-C7-N8-H21 60°; C9-C10-C11-O12 58°; C10-C11-O12-H28 65°; C2 on C3 axial; C7 on C6 equatorial; C11 on C10 axial | 7.61 |

FC(F)(F)O[C@]12CCC[C@H]1[C@@H](Cl)CC2

| conformer | shape | energy above the lowest (kJ/mol) |
| --- | --- | --- |
| 1 | F1-C2-O5-C6 -160°; C2-O5-C6-C7 -169° | 0.00 |
| 2 | F1-C2-O5-C6 36°; C2-O5-C6-C7 -86° | 0.12 |
| 3 | F1-C2-O5-C6 -42°; C2-O5-C6-C7 -49° | 1.40 |
| 4 | F1-C2-O5-C6 -69°; C2-O5-C6-C7 49° | 4.17 |
| 5 | F1-C2-O5-C6 82°; C2-O5-C6-C7 -163° | 5.62 |

FC(F)(F)O[C@]12CCC[C@@H]1[C@@H](Cl)CC2

| conformer | shape | energy above the lowest (kJ/mol) |
| --- | --- | --- |
| 1 | F1-C2-O5-C6 -38°; C2-O5-C6-C7 -53° | 0.00 |
| 2 | F1-C2-O5-C6 165°; C2-O5-C6-C7 166° | 22.87 |

CC#C/C=C(/C)CC

| conformer | shape | energy above the lowest (kJ/mol) |
| --- | --- | --- |
| 1 | C4-C5-C7-C8 -102° | 0.00 |
| 2 | C4-C5-C7-C8 -1° | 12.27 |

CC#C/C=C(\C)CC

| conformer | shape | energy above the lowest (kJ/mol) |
| --- | --- | --- |
| 1 | C4-C5-C7-C8 1° | 0.00 |
| 2 | C4-C5-C7-C8 -113° | 0.36 |